Reaction thermochemistry (calculated, isolated molecules, 298.15 K, ±1.8 to 4 kJ/mol):

reaction: ΔH (kJ/mol) | ΔG (kJ/mol)
- NC(=S)CC(=O)O + chlorine, ClCl → NC(=S)C(Cl)C(=O)O + hydrogen chloride, Cl: -93.4 | -91.4
- NC(=S)CC(=O)O + methane, C → propionic acid, CCC(=O)O + NC=S: 29.4 | 18.9
- NC(=S)CC(=O)O + methylamine, CN → CNC(=O)CC(N)=S + water, O: -38.8 | -35.9
- NC(=S)CC(=O)O + methanol, CO → COC(=O)CC(N)=S + water, O: -22.9 | -17.1
- C=CC=NN + methane, C → ethylene, C=C + CC=NN: 35.0 | 30.2
- C=CC=NN + hydrogen chloride, Cl → NN=CCCCl: -45.8 | -3.5
- C=CC=NN + water, O → NN=CCCO: -28.8 | 18.2
- C=CC=NN + hydrogen bromide, Br → NN=CCCBr: -54.6 | -12.3
- COC(=O)c1cccc(OCC(F)(F)F)c1 + methane, C → CC(F)(F)F + COC(=O)c1cccc(OC)c1: -4.7 | -11.7
- COC(=O)c1cccc(OCC(F)(F)F)c1 + water, O → methanol, CO + O=C(O)c1cccc(OCC(F)(F)F)c1: 21.2 | 15.8
- COC(=O)c1cccc(OCC(F)(F)F)c1 + chlorine, ClCl → COC(=O)c1cccc(OCC(F)(F)F)c1Cl + hydrogen chloride, Cl: -87.2 | -84.6
- COC(=O)c1cccc(OCC(F)(F)F)c1 + nitric acid, O[N+](=O)[O-] → COC(=O)c1cccc(OCC(F)(F)F)c1[N+](=O)[O-] + water, O: -80.7 | -73.5
- C=CC(CCC(F)(F)F)CC(C)=O + hydrogen bromide, Br → CC(=O)CC(CCBr)CCC(F)(F)F: -68.8 | -25.1
- C=CC(CCC(F)(F)F)CC(C)=O + chlorine, ClCl → C=CC(CCC(F)(F)F)C(Cl)C(C)=O + hydrogen chloride, Cl: -120.0 | -116.7
- C=CC(CCC(F)(F)F)CC(C)=O + methanol, CO → C=CC(CCC(F)(F)F)CC(C)(O)OC: -33.3 | 25.3
- C=CC(CCC(F)(F)F)CC(C)=O + water, O → CC(=O)CC(CCC(F)(F)F)C(C)O: -56.0 | -7.3
- CCCC(=O)NO + chlorine, ClCl → O=C(CCCCl)NO + hydrogen chloride, Cl: -124.9 | -121.3
- CCCC(=O)NO + chlorine, ClCl → CCC(Cl)C(=O)NO + hydrogen chloride, Cl: -121.7 | -119.0
- CCCC(=O)NO + methane, C → ethane, CC + CCC(=O)NO: 13.2 | 8.9
- CCCC(=O)NO + methane, C → CC(=O)NO + propane, CCC: 12.2 | 4.4
- COC1SCCCC1CNc1cc(O)c(Cl)c(F)c1 + chlorine, ClCl → COC1SCCCC1CNc1cc(F)c(Cl)c(O)c1Cl + hydrogen chloride, Cl: -117.2 | -112.9
- COC1SCCCC1CNc1cc(O)c(Cl)c(F)c1 + chlorine, ClCl → Oc1cc(NCC2CCCSC2OCCl)cc(F)c1Cl + hydrogen chloride, Cl: -121.2 | -117.4
- COC1SCCCC1CNc1cc(O)c(Cl)c(F)c1 + methane, C → CNc1cc(O)c(Cl)c(F)c1 + COC1SCCCC1C: 21.2 | 6.9
- COC1SCCCC1CNc1cc(O)c(Cl)c(F)c1 + chlorine, ClCl → COC1SCCCC1CNc1cc(O)c(Cl)c(F)c1Cl + hydrogen chloride, Cl: -115.9 | -112.5
- CCc1cccc(NCC(C)=O)c1 + methane, C → ethane, CC + CCc1cccc(NCC=O)c1: 44.1 | 41.7
- CCc1cccc(NCC(C)=O)c1 + nitric acid, O[N+](=O)[O-] → CCc1cc(NCC(C)=O)ccc1[N+](=O)[O-] + water, O: -126.9 | -119.5
- CCc1cccc(NCC(C)=O)c1 + hydroxylamine, NO → CCc1cccc(NCC(C)=NO)c1 + water, O: -40.8 | -33.9
- CCc1cccc(NCC(C)=O)c1 + methylamine, CN → CCc1cccc(NCC(C)=NC)c1 + water, O: -4.8 | 0.3